Electron affinities of radicals, calculated (gas phase, 298.15 K, from a machine-learned potential, ±1.8 kJ/mol)

{"radical": "FC(F)C=CC[S]", "anion": "FC(F)C=CC[S-]", "electron_affinity_kj_per_mol": 239.6}